# Geometry, calculated (isolated molecules, Å, at the energy minimum)

36
C9H19BF2N2O3
H 1.9306 -1.4380 -0.5180
O -1.7595 -1.3237 2.0373
H 2.0038 2.0385 0.5338
H 0.6254 1.4600 3.0303
H 1.1393 3.0404 2.4340
H -1.1869 -2.7425 -3.0844
H -2.9776 -0.7881 -1.5412
F 0.2642 -3.1416 -1.7870
C -0.0848 0.3259 0.0641
C 2.3284 -0.4924 -0.1489
B -1.5532 0.0067 2.2223
H 3.4974 -0.1838 -1.9366
O -1.8047 0.5417 3.4468
C -0.9263 -2.5487 -2.0436
C 0.7550 2.0678 2.1337
N -0.5582 2.2470 1.5382
H 1.9642 0.6702 -1.9657
C -1.0839 0.9758 1.0366
C 2.7903 0.3686 -1.3199
H 1.1103 -0.5213 1.5982
H -2.0835 0.6915 -1.9184
O -0.5665 -0.9550 -0.3660
C -0.8564 -1.0674 -1.7403
F -1.8542 -3.1474 -1.2554
H -1.5075 -1.5960 1.1461
H 3.1897 -0.7284 0.4769
H -2.0031 1.1935 0.4788
H -0.0230 -0.6704 -2.3308
C -2.1531 -0.3757 -2.1195
H -2.3641 -0.5046 -3.1812
H 0.0342 0.9753 -0.8119
N 1.7550 1.4170 1.2949
H 3.2980 1.2717 -0.9817
C 1.2755 0.1501 0.7472
H -0.4934 2.9175 0.7803
H -2.1212 -0.1342 4.0512

Structure: CC[C@H]1NCN[C@H](B(O)O)[C@@H]1O[C@H](C)C(F)F